**Tautomers (calculated, gas phase, 298.15 K, machine-learned potential, ±1.9 kJ/mol)**

tautomer A: tautomer B | ΔH (A to B) (kJ/mol) | ΔG (A to B) (kJ/mol)
CC(=O)CC(C)CC#N: CC(O)=CC(C)CC#N | 50.7 | 50.7
CC(=O)CC(C)CC#N: C=C(O)CC(C)CC#N | 48.9 | 51.6
CC(=O)CC(C)CC(=O)O: C=C(O)CC(C)CC(=O)O | 45.0 | 49.1
CC(=O)CC(C)CC(=O)O: CC(=O)CC(C)C=C(O)O | 84.3 | 85.9
CC(=O)CC(C)CC(=O)O: C=C(O)CC(C)C=C(O)O | 152.0 | 156.3
CC(=O)CC(C)CC(=O)O: CC(O)=CC(C)C=C(O)O | 143.7 | 144.8
CC(=O)CC(C)CC(C)=O: C=C(O)CC(C)CC(C)=O | 46.9 | 52.3
CC(=O)CC(C)CC(C)=O: CC(O)=CC(C)C=C(C)O | 85.8 | 88.0
CC(=O)CC(C)CC(C)=O: C=C(O)CC(C)C=C(C)O | 87.3 | 91.7
CC(=O)CC(C)CC(C)=O: C=C(O)CC(C)CC(=C)O | 101.4 | 107.8
CC(=O)CC(C)CC(N)=O: CC(O)=CC(C)C=C(N)O | 146.4 | 146.4
CC(=O)CC(C)CC(N)=O: CC(O)=CC(C)CC(N)=O | 30.0 | 30.2
CC(=O)CC(C)CC(N)=O: CC(O)=CC(C)CC(=N)O | 98.2 | 96.5
CC(=O)CC(C)CC(N)=O: C=C(O)CC(C)CC(N)=O | 53.5 | 55.1
CC(=O)CC(C)CC1CC1: CC(O)=CC(C)CC1CC1 | 43.7 | 45.9
CC(=O)CC(C)CC1CC1: C=C(O)CC(C)CC1CC1 | 48.7 | 51.5
CC(=O)CC(C)CCO: C=C(O)CC(C)CCO | 60.0 | 58.6
CC(=O)CC(C)CCO: CC(O)=CC(C)CCO | 45.9 | 45.8